## Tautomeric equilibria, calculated (gas phase, 298.15 K, machine-learned potential, ±1.2 kJ/mol)

tautomer A: tautomer B | ΔH (A to B) (kJ/mol) | ΔG (A to B) (kJ/mol)
- CCCC=CCC(N)=O: CCCC=CCC(=N)O | 46.7 | 47.7
- CCCC=CCC(N)=O: CCCC=CC=C(N)O | 80.1 | 80.1
- C=CC1CCC(C=O)C1: C=CC1CCC(=CO)C1 | 29.2 | 29.8
- Oc1ncco1: O=c1[nH]cco1 | -39.8 | -40.7
- FC(F)CC=S: FC(F)C=CS | -5.2 | -5.6
- lactic acid, CC(O)C(=O)O: C=C(O)C(O)O | 107.3 | 107.8
- lactic acid, CC(O)C(=O)O: CC(O)=C(O)O | 106.2 | 103.4
- lactic acid, CC(O)C(=O)O: CC(=O)C(O)O | 56.2 | 53.5
- COC(O)(CO)C(C)=O: C=C(O)C(O)(CO)OC | 41.6 | 44.2